# Computed isomers (isolated molecules, 298.15 K, ±1.2 kJ/mol)

## C12H18F2N3OPS

isomer,enthalpy above the lowest of these (kJ/mol)
CP(C)[C@@]1(C(=O)Nc2cnsn2)CCCC[C@@H]1C(F)F,0
CP(C)[C@@]1(C(=O)Nc2cnsn2)CCCC[C@H]1C(F)F,14

## C13H15N5O2S

isomer,enthalpy above the lowest of these (kJ/mol)
O=C(C[C@@]12CCCC[C@@H]1SCc1cn[nH]c12)c1nnon1,0
O=C(C[C@@]12CCCC[C@H]1SCc1cn[nH]c12)c1nnon1,5

## C9H13N

isomer,enthalpy above the lowest of these (kJ/mol)
C=C[C@@H](C#CC)N/C=C/C,0
C=C[C@@H](C#CC)N/C=C\C,1

## C10H15BrF3NO

isomer,enthalpy above the lowest of these (kJ/mol)
FC(F)(F)[C@@]12CCCCN[C@@]1(Br)COCC2,0
FC(F)(F)[C@@]12CCCCN[C@]1(Br)COCC2,2